Reaction thermochemistry (computed, gas phase, 298.15 K, machine-learned potential, ±0.03 eV)

reaction: type | reaction enthalpy (eV) | ΔG (eV)
CCCC(Cl)c1ccc(C(F)(F)F)cc1 + O[N+](=O)[O-] -> CCCC(Cl)c1ccc(C(F)(F)F)cc1[N+](=O)[O-] + O: nitration of the aromatic ring with nitric acid | -1.109 | -1.028
CCCC(Cl)c1ccc(C(F)(F)F)cc1 + ClCl -> CCCC(Cl)c1ccc(C(F)(F)F)c(Cl)c1 + Cl: chlorination of the aromatic ring | -1.128 | -1.089
CCCC(Cl)c1ccc(C(F)(F)F)cc1 + ClCl -> CCC(Cl)C(Cl)c1ccc(C(F)(F)F)cc1 + Cl: chlorination of a saturated carbon | -1.276 | -1.224
CCCC(Cl)c1ccc(C(F)(F)F)cc1 -> CCC=Cc1ccc(C(F)(F)F)cc1 + Cl: loss of hydrogen chloride | 0.514 | 0.031
CC(=O)NN1CC1c1cccs1 + ClCl -> CC(=O)NN1CC1c1ccc(Cl)s1 + Cl: chlorination of the aromatic ring | -1.107 | -1.108
CC(=O)NN1CC1c1cccs1 + O -> CC(=O)O + NN1CC1c1cccs1: hydrolysis of the C(=O)-N bond | 0.053 | -0.044
CC(=O)NN1CC1c1cccs1 + ClCl -> O=C(CCl)NN1CC1c1cccs1 + Cl: chlorination of a saturated carbon | -1.141 | -1.110
CC(=O)NN1CC1c1cccs1 + O[N+](=O)[O-] -> CC(=O)NN1CC1c1cc([N+](=O)[O-])cs1 + O: nitration of the aromatic ring with nitric acid | -1.258 | -1.211
C=CC(OC#N)C(N)=O + O -> C=CC(OC#N)C(=O)O + N: hydrolysis of the C(=O)-N bond | 0.204 | 0.229
C=CC(OC#N)C(N)=O + BrBr -> N#COC(C(N)=O)C(Br)CBr: addition of bromine to the C=C bond | -1.220 | -0.686
C=CC(OC#N)C(N)=O + O -> C=CC(OC(N)=O)C(N)=O: addition of water to the C≡N bond | -1.820 | -1.294
C=CC(OC#N)C(N)=O + Cl -> N#COC(CCCl)C(N)=O: addition of hydrogen chloride to the C=C bond | -0.676 | -0.178